**Enthalpies of isomers, calculated (isolated molecules, 298.15 K)**

**C9H13NO3 (±0.2 kcal/mol)**

isomer: relative enthalpy (kcal/mol)
- C=C[C@H](OC/C=C/C(C)=O)C(N)=O: 0.0
- C=C[C@H](OC/C=C\C(C)=O)C(N)=O: 0.5

**C11H20ClNOS (±0.2 kcal/mol)**

- CS[C@H]1CC[C@](Cl)(C=O)CCC[C@H]1CN: 0.0
- CS[C@H]1CC[C@@](Cl)(C=O)CCC[C@@H]1CN: 1.7
- CS[C@H]1CC[C@@](Cl)(C=O)CCC[C@H]1CN: 1.7
- CS[C@H]1CC[C@](Cl)(C=O)CCC[C@@H]1CN: 2.9

**C9H16O3 (±0.2 kcal/mol)**

- CC(=O)O[C@H]1C[C@H](C(C)C)CO1: 0.0
- CC(=O)O[C@H]1C[C@@H](C(C)C)CO1: 0.6

**C11H7F3N2 (±0.7 kcal/mol)**

- FC(F)(F)c1cnc(-c2ccccc2)cn1: 0.0
- Fc1ccc(-c2nccc(C(F)F)n2)cc1: 3.2